# Conformers, calculated (gas phase, atoms numbered as in the SMILES, hydrogens last, machine-learned potential, ±0.4 kJ/mol)

## CCC(=O)/C=C(/O)Cl

| conformer | shape | ΔE (kJ/mol) |
| --- | --- | --- |
| 1 | C1-C2-C3-O4 2°; C2-C3-C5-C6 -179°; C5-C6-O7-H15 180° | 0.00 |
| 2 | C1-C2-C3-O4 104°; C2-C3-C5-C6 178°; C5-C6-O7-H15 -180° | 4.30 |
| 3 | C1-C2-C3-O4 0°; C2-C3-C5-C6 0°; C5-C6-O7-H15 180° | 4.44 |
| 4 | C1-C2-C3-O4 0°; C2-C3-C5-C6 -1°; C5-C6-O7-H15 0° | 7.13 |

15
CCC(=O)/C=C(/O)Cl conformer 1, 0.00 kJ/mol
C 0.6680 0.8046 -2.3929
C -0.3000 0.5905 -1.2463
C 0.3461 -0.0564 -0.0388
O 1.5307 -0.3274 -0.0174
C -0.5774 -0.3163 1.0790
C -0.2578 -0.8578 2.2614
O -1.1933 -1.0468 3.2076
Cl 1.3137 -1.3632 2.7208
H 1.5019 1.4294 -2.0815
H 0.1670 1.2833 -3.2319
H 1.0815 -0.1433 -2.7298
H -1.1436 -0.0362 -1.5479
H -0.7398 1.5354 -0.9147
H -1.6178 -0.0497 0.9544
H -0.7792 -1.4461 3.9780

15
CCC(=O)/C=C(/O)Cl conformer 2, 4.30 kJ/mol
C -2.1954 -0.2637 0.0209
C -1.1817 -0.2123 -1.1223
C 0.1988 -0.5844 -0.6289
O 0.6787 -1.6783 -0.8588
C 0.8744 0.4576 0.1643
C 2.0775 0.3562 0.7450
O 2.5944 1.3833 1.4411
Cl 3.0843 -1.0285 0.6889
H -3.1890 0.0005 -0.3351
H -2.2395 -1.2655 0.4448
H -1.9289 0.4285 0.8189
H -1.1553 0.7917 -1.5500
H -1.4499 -0.9185 -1.9046
H 0.3726 1.4056 0.3005
H 3.4591 1.1278 1.7754

15
CCC(=O)/C=C(/O)Cl conformer 3, 4.44 kJ/mol
C 2.4391 -0.4923 0.2114
C 0.9255 -0.4645 0.3194
C 0.3120 0.6230 -0.5331
O 1.0161 1.3620 -1.1982
C -1.1455 0.8357 -0.5992
C -2.1631 0.2054 -0.0010
O -3.4314 0.5953 -0.2301
Cl -2.0474 -1.1234 1.0939
H 2.7506 -0.6597 -0.8170
H 2.8450 -1.2882 0.8329
H 2.8693 0.4539 0.5305
H 0.6071 -0.3110 1.3526
H 0.4932 -1.4211 0.0193
H -1.4382 1.6475 -1.2518
H -4.0324 0.0375 0.2705

15
CCC(=O)/C=C(/O)Cl conformer 4, 7.13 kJ/mol
C 1.9829 0.8371 1.2505
C 1.0226 -0.0159 0.4421
C -0.2929 0.6838 0.1936
O -0.4946 1.8063 0.6225
C -1.3831 0.0478 -0.5707
C -1.4715 -1.1446 -1.1801
O -2.5578 -1.5725 -1.8518
Cl -0.2607 -2.3502 -1.2411
H 2.9175 0.3016 1.4067
H 1.5595 1.0889 2.2200
H 2.1986 1.7716 0.7380
H 1.4541 -0.2869 -0.5234
H 0.8167 -0.9632 0.9443
H -2.2582 0.6839 -0.6447
H -3.2331 -0.8877 -1.8059

## CCC(=O)/C=C(\O)Cl

| conformer | shape | ΔE (kJ/mol) |
| --- | --- | --- |
| 1 | C1-C2-C3-O4 0°; C2-C3-C5-C6 -180°; C5-C6-O7-H15 0°; hydrogen bond O7-H···O4 1.59 Å | 0.00 |
| 2 | C1-C2-C3-O4 -45°; C2-C3-C5-C6 180°; C5-C6-O7-H15 0°; hydrogen bond O7-H···O4 1.56 Å | 2.51 |
| 3 | C1-C2-C3-O4 -100°; C2-C3-C5-C6 -178°; C5-C6-O7-H15 0°; hydrogen bond O7-H···O4 1.57 Å | 2.82 |

15
CCC(=O)/C=C(\O)Cl conformer 1, 0.00 kJ/mol
C -0.8204 1.1502 -1.9438
C -0.1470 1.1764 -0.5851
C -0.0059 -0.1865 0.0409
O -0.4187 -1.1973 -0.5451
C 0.6260 -0.2692 1.3393
C 0.7658 -1.4906 1.9133
O 0.3662 -2.6151 1.3786
Cl 1.5067 -1.6798 3.4473
H -0.2609 0.5309 -2.6408
H -1.8235 0.7366 -1.8716
H -0.8885 2.1567 -2.3512
H 0.8542 1.6104 -0.6452
H -0.6975 1.8031 0.1211
H 0.9821 0.6126 1.8435
H -0.0385 -2.3385 0.4987

15
CCC(=O)/C=C(\O)Cl conformer 2, 2.51 kJ/mol
C -0.2908 2.0866 -1.0003
C -0.9140 1.0132 -0.1166
C -0.1266 -0.2710 -0.1508
O 0.2634 -0.7208 -1.2426
C 0.1523 -0.9560 1.0860
C 0.8639 -2.1149 1.0302
O 1.3048 -2.6569 -0.0696
Cl 1.2610 -2.9884 2.4505
H -0.1817 1.7226 -2.0183
H -0.9138 2.9781 -1.0120
H 0.6955 2.3649 -0.6318
H -1.9181 0.7728 -0.4745
H -1.0122 1.3544 0.9130
H -0.1766 -0.5651 2.0327
H 0.9930 -2.0195 -0.7959

15
CCC(=O)/C=C(\O)Cl conformer 3, 2.82 kJ/mol
C -1.1274 -0.7553 1.6478
C -0.8872 0.6149 1.0112
C 0.2989 0.5642 0.0894
O 1.4009 0.9940 0.4680
C 0.1286 -0.0331 -1.2143
C 1.2140 -0.1227 -2.0270
O 2.4088 0.2999 -1.7150
Cl 1.1085 -0.8222 -3.5886
H -0.2496 -1.0766 2.2057
H -1.9710 -0.7113 2.3331
H -1.3437 -1.5077 0.8908
H -0.6832 1.3618 1.7751
H -1.7686 0.9211 0.4463
H -0.8282 -0.4026 -1.5409
H 2.2993 0.6754 -0.7816

## CCC(=O)/C=C(/O)F

| conformer | shape | ΔE (kJ/mol) |
| --- | --- | --- |
| 1 | C1-C2-C3-O4 1°; C2-C3-C5-C6 0°; C5-C6-O7-H15 0° | 0.00 |
| 2 | C1-C2-C3-O4 0°; C2-C3-C5-C6 179°; C5-C6-O7-H15 -179° | 2.75 |
| 3 | C1-C2-C3-O4 99°; C2-C3-C5-C6 -3°; C5-C6-O7-H15 1° | 4.18 |
| 4 | C1-C2-C3-O4 99°; C2-C3-C5-C6 -3°; C5-C6-O7-H15 -178° | 4.87 |
| 5 | C1-C2-C3-O4 0°; C2-C3-C5-C6 -178°; C5-C6-O7-H15 0° | 6.61 |

15
CCC(=O)/C=C(/O)F conformer 1, 0.00 kJ/mol
C 0.8499 2.0244 -1.1201
C 0.1600 0.7139 -0.7910
C 0.3867 0.2913 0.6438
O 1.0459 0.9738 1.4069
C -0.1919 -0.9636 1.1506
C -0.9481 -1.8447 0.4860
O -1.4758 -2.9782 0.9476
F -1.2946 -1.7092 -0.7765
H 0.4853 2.8257 -0.4818
H 1.9232 1.9476 -0.9622
H 0.6688 2.2956 -2.1585
H 0.5066 -0.0912 -1.4418
H -0.9169 0.7798 -0.9591
H 0.0282 -1.1798 2.1863
H -1.2273 -3.0855 1.8698

15
CCC(=O)/C=C(/O)F conformer 2, 2.75 kJ/mol
C -0.2302 -0.0444 2.5899
C -0.3119 0.6115 1.2257
C 0.0906 -0.3157 0.0969
O 0.4426 -1.4602 0.3032
C 0.0177 0.2863 -1.2438
C 0.3397 -0.3518 -2.3724
O 0.2773 0.2022 -3.5827
F 0.7580 -1.6020 -2.4175
H -0.8822 -0.9133 2.6395
H 0.7818 -0.3867 2.7935
H -0.5243 0.6568 3.3686
H 0.3286 1.4961 1.1704
H -1.3241 0.9675 1.0150
H -0.3117 1.3076 -1.3540
H 0.5479 -0.4539 -4.2323

15
CCC(=O)/C=C(/O)F conformer 3, 4.18 kJ/mol
C -1.9551 0.0725 -0.0162
C -0.9278 -0.7548 0.7578
C 0.2561 0.0927 1.1581
O 0.3359 0.5534 2.2839
C 1.3206 0.4202 0.1956
C 1.4434 0.0154 -1.0740
O 2.4182 0.3142 -1.9322
F 0.5798 -0.7678 -1.6855
H -2.3014 0.9083 0.5895
H -1.5365 0.4683 -0.9397
H -2.8158 -0.5409 -0.2746
H -0.6058 -1.6070 0.1623
H -1.3656 -1.1207 1.6838
H 2.0957 1.0659 0.5834
H 3.0582 0.8804 -1.4923

15
CCC(=O)/C=C(/O)F conformer 4, 4.87 kJ/mol
C -1.7341 0.6601 -0.4752
C -0.5292 1.2735 0.2391
C 0.7557 0.9199 -0.4727
O 1.2757 1.7155 -1.2354
C 1.3896 -0.3966 -0.2994
C 1.0072 -1.3967 0.4958
O 1.6598 -2.5528 0.6075
F -0.0730 -1.3645 1.2749
H -1.7803 1.0095 -1.5053
H -1.6817 -0.4271 -0.4857
H -2.6577 0.9468 0.0237
H -0.5976 2.3589 0.2196
H -0.4977 0.9451 1.2763
H 2.2834 -0.5689 -0.8785
H 1.1800 -3.1227 1.2154